## Gate cut from gallium nitride, Ga11N11, calculated

Root-mean-square spreads of the atoms along three axes (Å): as cut 4.8 × 2.2 × 0.9, relaxed 6.3 × 2.1 × 0.8

Energy released: 12.8 eV, ±2%

As cut (Å):
Ga (-6.75, 0.01, 6.74); N (-5.64, -1.09, 1.12); N (-5.67, -1.10, 5.63); Ga (-4.51, -2.22, 2.26); Ga (-4.44, 0.04, -0.01); Ga (-4.51, 0.00, 4.52); N (-3.41, -1.12, 3.38); N (-3.39, 1.14, 5.60); Ga (-2.26, 0.00, 6.75); N (-1.15, -1.10, 5.61); Ga (0.00, -0.02, 4.53); N (1.17, 1.11, 5.66); Ga (2.24, 0.00, 6.74); N (3.40, -1.13, 5.61); Ga (4.50, -0.00, -0.00); Ga (4.52, 0.00, 4.52); N (5.63, -1.13, 3.37); N (5.60, 1.10, 1.15); N (5.67, 1.11, 5.62); Ga (6.77, 0.04, 2.26); Ga (6.78, -0.02, 6.75); N (7.85, -1.13, 5.65)

Relaxed (Å):
Ga (-8.29, 0.10, 8.64); N (-6.04, 0.13, 1.52); N (-7.83, 0.03, 6.92); Ga (-5.67, 0.01, 3.18); Ga (-6.90, 1.48, 0.62); Ga (-6.05, -0.12, 6.57); N (-5.20, -0.23, 4.89); N (-4.36, -0.16, 7.47); Ga (-3.59, -0.53, 5.78); N (-1.99, -1.14, 5.15); Ga (-0.47, -0.26, 4.97); N (0.95, 0.69, 4.81); Ga (2.51, -0.05, 4.41); N (3.93, -0.87, 3.89); Ga (8.28, -1.73, -1.10); Ga (5.54, -0.16, 4.23); N (7.23, -0.77, 3.57); N (8.20, -2.37, 0.63); N (6.47, 1.22, 5.14); Ga (7.71, -1.53, 2.03); Ga (8.08, 0.34, 4.81); N (9.91, 0.41, 5.33)

## Giraffe cut from calcium oxide, Ca31O31, heated, 1.5 ps at each temperature

temperature (K)  bonds left from before heating  pieces  outcome
300              100%                            1       bends but holds
700              99%                             1       bends but holds
1100             94%                             1       bends but holds
1600             89%                             1       bends but holds
2200             84%                             1       rearranges